Bond lengths and angles (calculated, gas phase, atoms numbered as in the SMILES, hydrogens last)

C=CC[SiH2]C(C)=O

bond: length (Å)
C1=C2: 1.334
C2-C3: 1.498
C3-Si4: 1.869
Si4-C5: 1.923
C5-C6: 1.505
C5=O7: 1.219

angle: value (degrees)
C1-C2-C3: 124.5
C2-C3-Si4: 109.9
C3-Si4-C5: 106.3
Si4-C5-C6: 121.6
Si4-C5-O7: 117.0
C6-C5-O7: 121.4

COCCSCCCO

bond: length (Å)
C1-O2: 1.412
O2-C3: 1.415
C3-C4: 1.512
C4-S5: 1.810
S5-C6: 1.816
C6-C7: 1.523
C7-C8: 1.518
C8-O9: 1.415

angle: value (degrees)
C1-O2-C3: 112.2
O2-C3-C4: 108.9
C3-C4-S5: 116.4
C4-S5-C6: 105.8
S5-C6-C7: 115.8
C6-C7-C8: 114.5
C7-C8-O9: 113.2

O[C@H](CCl)[C@@H](O)Cc1ccncc1

bond: length (Å)
O1-C2: 1.412
C2-C3: 1.515
C3-Cl4: 1.790
C2-C5: 1.520
C5-O6: 1.418
C5-C7: 1.527
C7-C8: 1.500
C8:C9: 1.392
C9:C10: 1.392
C10:N11: 1.333
N11:C12: 1.337
C12:C13: 1.388
C13:C8: 1.394

angle: value (degrees)
O1-C2-C3: 111.7
O1-C2-C5: 106.4
C3-C2-C5: 110.1
C2-C3-Cl4: 109.8
C2-C5-O6: 106.2
C2-C5-C7: 111.4
O6-C5-C7: 111.7
C5-C7-C8: 110.6
C7-C8-C9: 121.8
C7-C8-C13: 121.1
C9-C8-C13: 117.0
C8-C9-C10: 119.4
C9-C10-N11: 123.8
C10-N11-C12: 116.6

CO[C@@H]1CCCCC[C@@H]2N[C@@H](C(F)(F)F)[C@@H]([C@@H](O)CN3CCC3)[C@@H]21

bond: length (Å)
C1-O2: 1.410
O2-C3: 1.428
C3-C4: 1.530
C4-C5: 1.524
C5-C6: 1.532
C6-C7: 1.524
C7-C8: 1.524
C8-C9: 1.529
C9-N10: 1.478
N10-C11: 1.450
C11-C12: 1.519
C12-F13: 1.329
C12-F14: 1.353
C12-F15: 1.339
C11-C16: 1.547
C16-C17: 1.533
C17-O18: 1.420
C17-C19: 1.524
C19-N20: 1.444
N20-C21: 1.476
C21-C22: 1.539
C22-C23: 1.538
C16-C24: 1.547
C24-C3: 1.530
C24-C9: 1.567
C23-N20: 1.478

angle: value (degrees)
C1-O2-C3: 112.4
O2-C3-C4: 114.0
O2-C3-C24: 108.8
C4-C3-C24: 114.2
C3-C4-C5: 118.9
C4-C5-C6: 116.1
C5-C6-C7: 114.6
C6-C7-C8: 116.5
C7-C8-C9: 118.2
C8-C9-N10: 106.2
C8-C9-C24: 123.9
N10-C9-C24: 106.3
C9-N10-C11: 107.5
N10-C11-C12: 108.1